## Geometry, calculated (gas phase, Å, at the energy minimum)

41
C14H20ClN3O2S
H 1.579 -1.327 0.299
O 2.098 2.633 -0.958
H 1.448 2.262 1.540
C 0.705 -2.296 -1.336
S -2.235 -0.754 2.621
H -4.241 3.113 1.196
H -2.540 2.981 -0.494
H 1.725 0.666 1.440
C 1.400 1.409 -0.948
H -0.920 0.543 -1.148
C -0.606 -0.958 0.328
C 4.043 -3.392 -2.342
C -2.211 2.658 0.490
C -0.685 -1.259 1.831
H 0.143 -0.803 2.370
H -1.262 3.140 0.716
H 2.176 0.650 -0.812
H 1.243 -4.005 -3.699
Cl -3.430 0.385 -0.255
H -1.230 1.385 2.516
H -4.115 1.212 2.269
C 3.281 -2.697 -1.469
H 3.639 -2.148 -0.616
C 0.656 -1.539 -0.233
C -2.006 1.151 0.569
H 1.449 3.327 -1.096
N 0.415 1.402 0.107
C -3.249 2.937 1.606
O 3.275 -3.970 -3.304
H -0.220 -2.521 -1.856
N -3.284 1.747 2.492
H 0.887 1.226 -1.894
C 1.919 -2.846 -1.914
H 5.100 -3.567 -2.419
C -0.747 0.541 -0.071
H -0.629 -2.338 1.973
N 0.987 1.370 1.407
C -2.136 0.954 2.086
H -1.451 -1.463 -0.144
C 1.992 -3.626 -3.027
H -2.962 3.815 2.182

Structure: NN(CO)[C@H]1[C@@H](/C=C/c2ccoc2)CS[C@@H]2NCC[C@]21Cl

24
C7H9N5O2S
C -0.383 0.424 -0.768
S -1.800 -0.817 1.282
H -0.483 3.663 -0.453
C -1.238 1.916 0.703
N -0.070 1.695 -1.172
H -1.200 -0.501 4.464
N 1.360 -1.943 3.153
H 0.448 1.883 -2.015
C -0.504 -0.949 3.780
H 0.221 -1.596 -3.297
H -1.762 2.339 1.542
C -0.596 2.606 -0.292
H -0.924 -0.227 -3.201
H 1.115 -1.794 -0.177
H 1.899 -0.482 -0.723
C 0.044 -0.605 -2.885
C -0.539 -1.157 2.441
O 1.014 0.313 -3.394
H 1.869 -0.119 -3.323
O 0.638 -1.418 4.273
C -1.106 0.528 0.405
N 1.300 -1.251 -1.013
N 0.042 -0.722 -1.457
N 0.657 -1.786 2.129

Structure: NN(CO)c1[nH]ccc1Sc1conn1

35
C14H15F2N3O
H 2.146 -0.871 -1.406
H 5.383 -1.457 -0.032
C -0.314 0.575 0.395
H -0.138 -0.069 -1.638
C 1.668 -0.431 -0.544
H 2.161 0.349 2.707
H -0.185 1.090 2.468
H -1.759 -1.541 0.605
N 3.650 -0.812 0.851
C -3.522 -2.040 -0.507
C 2.340 -0.317 0.682
C 4.462 -0.961 -0.326
H -5.321 -2.246 -1.669
C -2.566 -1.167 -0.007
O 4.860 0.269 -0.905
C 0.342 0.678 1.617
H 4.953 -0.906 2.330
H 4.076 0.698 -1.260
H 4.909 0.552 1.575
H -0.980 2.911 0.786
H -5.463 0.179 -2.158
C -4.575 -1.566 -1.283
C -3.693 0.677 -1.073
N 4.338 -0.208 1.935
C -1.797 2.446 0.242
H -3.769 1.725 -1.311
F -2.977 2.827 0.784
N -1.653 1.054 0.257
C 1.656 0.256 1.759
C -4.653 -0.207 -1.554
F -1.795 2.981 -1.026
H -3.447 -3.093 -0.278
H 3.942 -1.591 -1.045
C -2.640 0.200 -0.290
C 0.362 0.019 -0.684

Structure: NN(CO)c1ccc(N(c2ccccc2)C(F)F)cc1